Computed tautomeric equilibria (gas phase, 298.15 K, machine-learned potential, ±0.5 kcal/mol)

tautomer A	tautomer B	ΔH (A to B) (kcal/mol)	ΔG (A to B) (kcal/mol)
CCC=CC1=CC=CC(=O)C1	CCC=Cc1cccc(O)c1	-14.5	-14.0
CCC=CC1=CC=CC(=S)C1	CCC=Cc1cccc(S)c1	-21.2	-21.6
CCCC=CC1=CC=CC(=O)C1	CCCC=Cc1cccc(O)c1	-14.5	-13.8
C=C(O)Oc1cccc(C=CCCC)c1	CCCC=Cc1cccc(OC(C)=O)c1	-24.5	-25.0
CCCC=CC1=CC=CC(=S)C1	CCCC=Cc1cccc(S)c1	-21.1	-21.4
CCc1cccc(C=CC=C(O)OC)c1	CCc1cccc(C=CCC(=O)OC)c1	-19.1	-19.3